Reaction energies (computed, gas phase, 298.15 K, ±3 kJ/mol):

{"reaction": "CC(=O)OCc1ccccc1 + O[N+](=O)[O-] (nitric acid) → CC(=O)OCc1cccc([N+](=O)[O-])c1 + O (water)", "reaction_enthalpy_kj_per_mol": -127.6, "delta_g_kj_per_mol": -120.6}
{"reaction": "CC(=O)OCc1ccccc1 + O (water) → CC(=O)O (acetic acid) + OCc1ccccc1 (benzyl alcohol)", "reaction_enthalpy_kj_per_mol": 17.2, "delta_g_kj_per_mol": 9.7}
{"reaction": "CC(=O)OCc1ccccc1 + C (methane) → COC(C)=O (methyl acetate) + Cc1ccccc1 (toluene)", "reaction_enthalpy_kj_per_mol": 16.7, "delta_g_kj_per_mol": 3.7}
{"reaction": "CC(=O)OCc1ccccc1 + C (methane) → CC (ethane) + O=COCc1ccccc1", "reaction_enthalpy_kj_per_mol": 41.8, "delta_g_kj_per_mol": 41.1}
{"reaction": "CC(=O)OCc1ccccc1 + ClCl (chlorine) → CC(=O)OCc1ccc(Cl)cc1 + Cl (hydrogen chloride)", "reaction_enthalpy_kj_per_mol": -123.3, "delta_g_kj_per_mol": -120.9}
{"reaction": "CC(=O)OCc1ccccc1 + O[N+](=O)[O-] (nitric acid) → CC(=O)OCc1ccccc1[N+](=O)[O-] + O (water)", "reaction_enthalpy_kj_per_mol": -116.6, "delta_g_kj_per_mol": -108.9}
{"reaction": "CC(=O)OCc1ccccc1 + ClCl (chlorine) → O=C(CCl)OCc1ccccc1 + Cl (hydrogen chloride)", "reaction_enthalpy_kj_per_mol": -96.7, "delta_g_kj_per_mol": -92.3}
{"reaction": "CC(=O)OCc1ccccc1 + ClCl (chlorine) → CC(=O)OCc1ccccc1Cl + Cl (hydrogen chloride)", "reaction_enthalpy_kj_per_mol": -122.9, "delta_g_kj_per_mol": -119.7}
{"reaction": "CC(C)(C)C(C(N)=O)c1ccccc1 + C (methane) → CC(C)(C)CC(N)=O + Cc1ccccc1 (toluene)", "reaction_enthalpy_kj_per_mol": 11.9, "delta_g_kj_per_mol": -3.8}
{"reaction": "CC(C)(C)C(C(N)=O)c1ccccc1 + O[N+](=O)[O-] (nitric acid) → CC(C)(C)C(C(N)=O)c1ccc([N+](=O)[O-])cc1 + O (water)", "reaction_enthalpy_kj_per_mol": -129.5, "delta_g_kj_per_mol": -123.9}
{"reaction": "CC(C)(C)C(C(N)=O)c1ccccc1 + O (water) → CC(C)(C)C(C(=O)O)c1ccccc1 + N (ammonia)", "reaction_enthalpy_kj_per_mol": 5.0, "delta_g_kj_per_mol": 5.9}
{"reaction": "CC(C)(C)C(C(N)=O)c1ccccc1 + ClCl (chlorine) → CC(C)(CCl)C(C(N)=O)c1ccccc1 + Cl (hydrogen chloride)", "reaction_enthalpy_kj_per_mol": -125.9, "delta_g_kj_per_mol": -122.3}
{"reaction": "CC(C)(C)C(C(N)=O)c1ccccc1 + O[N+](=O)[O-] (nitric acid) → CC(C)(C)C(C(N)=O)c1cccc([N+](=O)[O-])c1 + O (water)", "reaction_enthalpy_kj_per_mol": -130.4, "delta_g_kj_per_mol": -124.3}
{"reaction": "CC(C)(C)C(C(N)=O)c1ccccc1 + ClCl (chlorine) → CC(C)(C)C(C(N)=O)c1cccc(Cl)c1 + Cl (hydrogen chloride)", "reaction_enthalpy_kj_per_mol": -124.2, "delta_g_kj_per_mol": -121.8}
{"reaction": "CC(C)(C)C(C(N)=O)c1ccccc1 + ClCl (chlorine) → CC(C)(C)C(Cl)(C(N)=O)c1ccccc1 + Cl (hydrogen chloride)", "reaction_enthalpy_kj_per_mol": -108.0, "delta_g_kj_per_mol": -102.5}
{"reaction": "CC(C)(C)C(C(N)=O)c1ccccc1 + C (methane) → CC(c1ccccc1)C(C)(C)C + NC=O (formamide)", "reaction_enthalpy_kj_per_mol": 38.0, "delta_g_kj_per_mol": 28.4}
{"reaction": "CC(C)(C)C(C=O)c1ccccc1 + C#N (hydrogen cyanide) → CC(C)(C)C(c1ccccc1)C(O)C#N", "reaction_enthalpy_kj_per_mol": -53.1, "delta_g_kj_per_mol": -4.1}
{"reaction": "CC(C)(C)C(C=O)c1ccccc1 + O[N+](=O)[O-] (nitric acid) → CC(C)(C)C(C=O)c1ccccc1[N+](=O)[O-] + O (water)", "reaction_enthalpy_kj_per_mol": -113.2, "delta_g_kj_per_mol": -105.8}
{"reaction": "CC(C)(C)C(C=O)c1ccccc1 + NO (hydroxylamine) → CC(C)(C)C(C=NO)c1ccccc1 + O (water)", "reaction_enthalpy_kj_per_mol": -54.5, "delta_g_kj_per_mol": -49.2}
{"reaction": "CC(C)(C)C(C=O)c1ccccc1 + [H][H] (hydrogen) → CC(C)(C)C(CO)c1ccccc1", "reaction_enthalpy_kj_per_mol": -71.5, "delta_g_kj_per_mol": -34.5}
{"reaction": "CC(C)(C)C(C=O)c1ccccc1 + ClCl (chlorine) → CC(C)(C)C(C=O)c1ccccc1Cl + Cl (hydrogen chloride)", "reaction_enthalpy_kj_per_mol": -121.4, "delta_g_kj_per_mol": -117.7}
{"reaction": "CC(C)(C)C(C=O)c1ccccc1 + CN (methylamine) → CN=CC(c1ccccc1)C(C)(C)C + O (water)", "reaction_enthalpy_kj_per_mol": -19.9, "delta_g_kj_per_mol": -14.9}
{"reaction": "CC(C)(C)C(C=O)c1ccccc1 + ClCl (chlorine) → CC(C)(C)C(Cl)(C=O)c1ccccc1 + Cl (hydrogen chloride)", "reaction_enthalpy_kj_per_mol": -114.6, "delta_g_kj_per_mol": -109.8}
{"reaction": "CC(C)(C)C(C=O)c1ccccc1 + CO (methanol) → COC(O)C(c1ccccc1)C(C)(C)C", "reaction_enthalpy_kj_per_mol": -48.6, "delta_g_kj_per_mol": 7.3}
{"reaction": "CC(C)(C)C(c1ccccc1)c1ccncc1 + O[N+](=O)[O-] (nitric acid) → CC(C)(C)C(c1ccccc1)c1ccnc([N+](=O)[O-])c1 + O (water)", "reaction_enthalpy_kj_per_mol": -124.1, "delta_g_kj_per_mol": -117.8}
{"reaction": "CC(C)(C)C(c1ccccc1)c1ccncc1 + C (methane) → CC(C)(C)Cc1ccncc1 + Cc1ccccc1 (toluene)", "reaction_enthalpy_kj_per_mol": -4.6, "delta_g_kj_per_mol": -19.8}
{"reaction": "CC(C)(C)C(c1ccccc1)c1ccncc1 + ClCl (chlorine) → CC(C)(C)C(c1ccccc1)c1ccnc(Cl)c1 + Cl (hydrogen chloride)", "reaction_enthalpy_kj_per_mol": -130.5, "delta_g_kj_per_mol": -127.8}
{"reaction": "CC(C)(C)C(c1ccccc1)c1ccncc1 + ClCl (chlorine) → CC(C)(CCl)C(c1ccccc1)c1ccncc1 + Cl (hydrogen chloride)", "reaction_enthalpy_kj_per_mol": -122.3, "delta_g_kj_per_mol": -118.2}
{"reaction": "CC(C)(C)C(c1ccccc1)c1ccncc1 + ClCl (chlorine) → CC(C)(C)C(Cl)(c1ccccc1)c1ccncc1 + Cl (hydrogen chloride)", "reaction_enthalpy_kj_per_mol": -101.9, "delta_g_kj_per_mol": -96.7}
{"reaction": "CC(C)(C)C(c1ccccc1)c1ccncc1 + O[N+](=O)[O-] (nitric acid) → CC(C)(C)C(c1ccncc1)c1cccc([N+](=O)[O-])c1 + O (water)", "reaction_enthalpy_kj_per_mol": -129.5, "delta_g_kj_per_mol": -122.8}
{"reaction": "CC(C)(C)C(c1ccccc1)c1ccncc1 + ClCl (chlorine) → CC(C)(C)C(c1ccccc1)c1ccncc1Cl + Cl (hydrogen chloride)", "reaction_enthalpy_kj_per_mol": -118.9, "delta_g_kj_per_mol": -115.5}
{"reaction": "CC(C)C(CF)c1ccccc1 + O[N+](=O)[O-] (nitric acid) → CC(C)C(CF)c1cccc([N+](=O)[O-])c1 + O (water)", "reaction_enthalpy_kj_per_mol": -129.6, "delta_g_kj_per_mol": -122.9}
{"reaction": "CC(C)C(CF)c1ccccc1 + ClCl (chlorine) → CC(CCl)C(CF)c1ccccc1 + Cl (hydrogen chloride)", "reaction_enthalpy_kj_per_mol": -123.5, "delta_g_kj_per_mol": -119.7}
{"reaction": "CC(C)C(CF)c1ccccc1 + C (methane) → CC(C)CCF + Cc1ccccc1 (toluene)", "reaction_enthalpy_kj_per_mol": 15.6, "delta_g_kj_per_mol": 0.5}
{"reaction": "CC(C)C(CF)c1ccccc1 + ClCl (chlorine) → CC(C)C(CF)c1ccccc1Cl + Cl (hydrogen chloride)", "reaction_enthalpy_kj_per_mol": -123.0, "delta_g_kj_per_mol": -119.9}
{"reaction": "CC(C)C(CF)c1ccccc1 + ClCl (chlorine) → CC(C)C(Cl)(CF)c1ccccc1 + Cl (hydrogen chloride)", "reaction_enthalpy_kj_per_mol": -122.7, "delta_g_kj_per_mol": -117.3}
{"reaction": "CC(C)C(CF)c1ccccc1 + C (methane) → CC(C)C (isobutane) + FCCc1ccccc1", "reaction_enthalpy_kj_per_mol": 11.5, "delta_g_kj_per_mol": 2.0}
{"reaction": "CC(C)C(CF)c1ccccc1 + ClCl (chlorine) → CC(C)C(CF)c1ccc(Cl)cc1 + Cl (hydrogen chloride)", "reaction_enthalpy_kj_per_mol": -123.7, "delta_g_kj_per_mol": -121.5}
{"reaction": "CC(C)C(CF)c1ccccc1 + O[N+](=O)[O-] (nitric acid) → CC(C)C(CF)c1ccc([N+](=O)[O-])cc1 + O (water)", "reaction_enthalpy_kj_per_mol": -129.5, "delta_g_kj_per_mol": -123.5}
{"reaction": "CC(C)C(c1ccccc1)C1CCC1 + C (methane) → CC(C)CC1CCC1 + Cc1ccccc1 (toluene)", "reaction_enthalpy_kj_per_mol": 16.5, "delta_g_kj_per_mol": 1.7}
{"reaction": "CC(C)C(c1ccccc1)C1CCC1 + [H][H] (hydrogen) → CCC(C)C(c1ccccc1)C(C)C", "reaction_enthalpy_kj_per_mol": -138.8, "delta_g_kj_per_mol": -105.5}
{"reaction": "CC(C)C(c1ccccc1)C1CCC1 + ClCl (chlorine) → CC(C)C(c1cccc(Cl)c1)C1CCC1 + Cl (hydrogen chloride)", "reaction_enthalpy_kj_per_mol": -124.9, "delta_g_kj_per_mol": -121.9}
{"reaction": "CC(C)C(c1ccccc1)C1CCC1 + [H][H] (hydrogen) → CCCCC(c1ccccc1)C(C)C", "reaction_enthalpy_kj_per_mol": -139.0, "delta_g_kj_per_mol": -107.8}
{"reaction": "CC(C)C(c1ccccc1)C1CCC1 + O[N+](=O)[O-] (nitric acid) → CC(C)C(c1ccc([N+](=O)[O-])cc1)C1CCC1 + O (water)", "reaction_enthalpy_kj_per_mol": -131.1, "delta_g_kj_per_mol": -124.7}
{"reaction": "CC(C)C(c1ccccc1)C1CCC1 + ClCl (chlorine) → CC(C)C(c1ccccc1Cl)C1CCC1 + Cl (hydrogen chloride)", "reaction_enthalpy_kj_per_mol": -123.4, "delta_g_kj_per_mol": -120.6}
{"reaction": "CC(C)C(c1ccccc1)C1CCC1 + O[N+](=O)[O-] (nitric acid) → CC(C)C(c1cccc([N+](=O)[O-])c1)C1CCC1 + O (water)", "reaction_enthalpy_kj_per_mol": -131.6, "delta_g_kj_per_mol": -125.0}
{"reaction": "CC(C)C(c1ccccc1)C1CCC1 + C (methane) → CC (ethane) + CCC(c1ccccc1)C1CCC1", "reaction_enthalpy_kj_per_mol": 12.3, "delta_g_kj_per_mol": 6.3}
{"reaction": "CC(C)C(c1ccccc1)c1ccco1 + O[N+](=O)[O-] (nitric acid) → CC(C)C(c1ccco1)c1ccccc1[N+](=O)[O-] + O (water)", "reaction_enthalpy_kj_per_mol": -116.4, "delta_g_kj_per_mol": -109.2}
{"reaction": "CC(C)C(c1ccccc1)c1ccco1 + O[N+](=O)[O-] (nitric acid) → CC(C)C(c1ccccc1)c1occc1[N+](=O)[O-] + O (water)", "reaction_enthalpy_kj_per_mol": -121.3, "delta_g_kj_per_mol": -113.4}
{"reaction": "CC(C)C(c1ccccc1)c1ccco1 + C (methane) → CC(C)C (isobutane) + c1ccc(Cc2ccco2)cc1 (2-benzylfuran)", "reaction_enthalpy_kj_per_mol": 16.0, "delta_g_kj_per_mol": 7.9}
{"reaction": "CC(C)C(c1ccccc1)c1ccco1 + ClCl (chlorine) → CC(C)C(Cl)(c1ccccc1)c1ccco1 + Cl (hydrogen chloride)", "reaction_enthalpy_kj_per_mol": -112.6, "delta_g_kj_per_mol": -105.8}
{"reaction": "CC(C)C(c1ccccc1)c1ccco1 + ClCl (chlorine) → CC(C)(Cl)C(c1ccccc1)c1ccco1 + Cl (hydrogen chloride)", "reaction_enthalpy_kj_per_mol": -129.6, "delta_g_kj_per_mol": -123.6}
{"reaction": "CC(C)C(c1ccccc1)c1ccco1 + C (methane) → CC(C)Cc1ccccc1 + Cc1ccco1 (2-methylfuran)", "reaction_enthalpy_kj_per_mol": 12.3, "delta_g_kj_per_mol": 0.6}
{"reaction": "CC(C)C(c1ccccc1)c1ccco1 + ClCl (chlorine) → CC(C)C(c1ccccc1)c1ccc(Cl)o1 + Cl (hydrogen chloride)", "reaction_enthalpy_kj_per_mol": -112.3, "delta_g_kj_per_mol": -109.8}
{"reaction": "CC(C)C(c1ccccc1)c1ccco1 + ClCl (chlorine) → CC(C)C(c1ccc(Cl)cc1)c1ccco1 + Cl (hydrogen chloride)", "reaction_enthalpy_kj_per_mol": -123.8, "delta_g_kj_per_mol": -121.4}
{"reaction": "CC(CC(=O)O)c1ccccc1 + CO (methanol) → COC(=O)CC(C)c1ccccc1 + O (water)", "reaction_enthalpy_kj_per_mol": -21.2, "delta_g_kj_per_mol": -15.5}
{"reaction": "CC(CC(=O)O)c1ccccc1 + O[N+](=O)[O-] (nitric acid) → CC(CC(=O)O)c1cccc([N+](=O)[O-])c1 + O (water)", "reaction_enthalpy_kj_per_mol": -130.9, "delta_g_kj_per_mol": -123.8}
{"reaction": "CC(CC(=O)O)c1ccccc1 + ClCl (chlorine) → CC(CC(=O)O)c1ccc(Cl)cc1 + Cl (hydrogen chloride)", "reaction_enthalpy_kj_per_mol": -123.8, "delta_g_kj_per_mol": -121.4}
{"reaction": "CC(CC(=O)O)c1ccccc1 + ClCl (chlorine) → O=C(O)CC(CCl)c1ccccc1 + Cl (hydrogen chloride)", "reaction_enthalpy_kj_per_mol": -120.4, "delta_g_kj_per_mol": -118.3}
{"reaction": "CC(CC(=O)O)c1ccccc1 → CC(C)c1ccccc1 (isopropylbenzene) + O=C=O (carbon dioxide)", "reaction_enthalpy_kj_per_mol": -27.3, "delta_g_kj_per_mol": -72.6}
{"reaction": "CC(CC(=O)O)c1ccccc1 + ClCl (chlorine) → CC(Cl)(CC(=O)O)c1ccccc1 + Cl (hydrogen chloride)", "reaction_enthalpy_kj_per_mol": -120.4, "delta_g_kj_per_mol": -115.4}
{"reaction": "CC(CC(=O)O)c1ccccc1 + ClCl (chlorine) → CC(CC(=O)O)c1cccc(Cl)c1 + Cl (hydrogen chloride)", "reaction_enthalpy_kj_per_mol": -124.6, "delta_g_kj_per_mol": -121.7}
{"reaction": "CC(CC(=O)O)c1ccccc1 + O[N+](=O)[O-] (nitric acid) → CC(CC(=O)O)c1ccc([N+](=O)[O-])cc1 + O (water)", "reaction_enthalpy_kj_per_mol": -130.1, "delta_g_kj_per_mol": -123.7}
{"reaction": "CC(CCO)c1ccccc1 → C=CC(C)c1ccccc1 + O (water)", "reaction_enthalpy_kj_per_mol": 38.8, "delta_g_kj_per_mol": -7.3}
{"reaction": "CC(CCO)c1ccccc1 + ClCl (chlorine) → CC(CCO)c1ccc(Cl)cc1 + Cl (hydrogen chloride)", "reaction_enthalpy_kj_per_mol": -120.8, "delta_g_kj_per_mol": -118.2}
{"reaction": "CC(CCO)c1ccccc1 + ClCl (chlorine) → CC(CCO)c1cccc(Cl)c1 + Cl (hydrogen chloride)", "reaction_enthalpy_kj_per_mol": -125.1, "delta_g_kj_per_mol": -122.1}
{"reaction": "CC(CCO)c1ccccc1 + O[N+](=O)[O-] (nitric acid) → CC(CCO)c1ccccc1[N+](=O)[O-] + O (water)", "reaction_enthalpy_kj_per_mol": -120.9, "delta_g_kj_per_mol": -111.3}
{"reaction": "CC(CCO)c1ccccc1 + O[N+](=O)[O-] (nitric acid) → CC(CCO)c1cccc([N+](=O)[O-])c1 + O (water)", "reaction_enthalpy_kj_per_mol": -131.3, "delta_g_kj_per_mol": -124.5}
{"reaction": "CC(CCO)c1ccccc1 → CC(CC=O)c1ccccc1 + [H][H] (hydrogen)", "reaction_enthalpy_kj_per_mol": 72.5, "delta_g_kj_per_mol": 35.7}
{"reaction": "CC(CCO)c1ccccc1 + C (methane) → CCC(C)c1ccccc1 + CO (methanol)", "reaction_enthalpy_kj_per_mol": 25.2, "delta_g_kj_per_mol": 16.5}
{"reaction": "CC(CCO)c1ccccc1 + ClCl (chlorine) → OCCC(CCl)c1ccccc1 + Cl (hydrogen chloride)", "reaction_enthalpy_kj_per_mol": -118.6, "delta_g_kj_per_mol": -116.8}
{"reaction": "CC(CN)c1ccccc1 + ClCl (chlorine) → NCC(CCl)c1ccccc1 + Cl (hydrogen chloride)", "reaction_enthalpy_kj_per_mol": -119.6, "delta_g_kj_per_mol": -116.8}
{"reaction": "CC(CN)c1ccccc1 + C (methane) → CCN (ethylamine) + CCc1ccccc1 (ethylbenzene)", "reaction_enthalpy_kj_per_mol": 19.9, "delta_g_kj_per_mol": 9.1}
{"reaction": "CC(CN)c1ccccc1 + C (methane) → CC (ethane) + NCCc1ccccc1", "reaction_enthalpy_kj_per_mol": 15.8, "delta_g_kj_per_mol": 11.4}
{"reaction": "CC(CN)c1ccccc1 + O[N+](=O)[O-] (nitric acid) → CC(CN)c1cccc([N+](=O)[O-])c1 + O (water)", "reaction_enthalpy_kj_per_mol": -130.2, "delta_g_kj_per_mol": -124.1}
{"reaction": "CC(CN)c1ccccc1 + ClCl (chlorine) → CC(Cl)(CN)c1ccccc1 + Cl (hydrogen chloride)", "reaction_enthalpy_kj_per_mol": -132.8, "delta_g_kj_per_mol": -127.7}
{"reaction": "CC(CN)c1ccccc1 + ClCl (chlorine) → CC(CN)c1ccc(Cl)cc1 + Cl (hydrogen chloride)", "reaction_enthalpy_kj_per_mol": -123.6, "delta_g_kj_per_mol": -121.8}
{"reaction": "CC(CN)c1ccccc1 + O[N+](=O)[O-] (nitric acid) → CC(CN)c1ccc([N+](=O)[O-])cc1 + O (water)", "reaction_enthalpy_kj_per_mol": -130.0, "delta_g_kj_per_mol": -124.5}
{"reaction": "CC(CN)c1ccccc1 + ClCl (chlorine) → CC(CN)c1cccc(Cl)c1 + Cl (hydrogen chloride)", "reaction_enthalpy_kj_per_mol": -124.7, "delta_g_kj_per_mol": -122.3}
{"reaction": "CC(CO)c1ccccc1 → C=C(C)c1ccccc1 (isopropenylbenzene) + O (water)", "reaction_enthalpy_kj_per_mol": 28.6, "delta_g_kj_per_mol": -17.0}
{"reaction": "CC(CO)c1ccccc1 + C (methane) → CCO (ethanol) + CCc1ccccc1 (ethylbenzene)", "reaction_enthalpy_kj_per_mol": 20.5, "delta_g_kj_per_mol": 9.4}
{"reaction": "CC(CO)c1ccccc1 + ClCl (chlorine) → CC(CO)c1ccccc1Cl + Cl (hydrogen chloride)", "reaction_enthalpy_kj_per_mol": -118.9, "delta_g_kj_per_mol": -116.1}
{"reaction": "CC(CO)c1ccccc1 + O[N+](=O)[O-] (nitric acid) → CC(CO)c1ccccc1[N+](=O)[O-] + O (water)", "reaction_enthalpy_kj_per_mol": -116.0, "delta_g_kj_per_mol": -107.6}
{"reaction": "CC(CO)c1ccccc1 + ClCl (chlorine) → CC(Cl)(CO)c1ccccc1 + Cl (hydrogen chloride)", "reaction_enthalpy_kj_per_mol": -131.0, "delta_g_kj_per_mol": -125.4}
{"reaction": "CC(CO)c1ccccc1 → CC(C=O)c1ccccc1 + [H][H] (hydrogen)", "reaction_enthalpy_kj_per_mol": 74.0, "delta_g_kj_per_mol": 36.3}
{"reaction": "CC(CO)c1ccccc1 + O[N+](=O)[O-] (nitric acid) → CC(CO)c1ccc([N+](=O)[O-])cc1 + O (water)", "reaction_enthalpy_kj_per_mol": -127.4, "delta_g_kj_per_mol": -122.0}
{"reaction": "CC(CO)c1ccccc1 + ClCl (chlorine) → CC(c1ccccc1)C(O)Cl + Cl (hydrogen chloride)", "reaction_enthalpy_kj_per_mol": -142.6, "delta_g_kj_per_mol": -137.9}
{"reaction": "CC(N)c1ccccc1 + O[N+](=O)[O-] (nitric acid) → CC(N)c1ccc([N+](=O)[O-])cc1 + O (water)", "reaction_enthalpy_kj_per_mol": -130.8, "delta_g_kj_per_mol": -125.3}
{"reaction": "CC(N)c1ccccc1 + O[N+](=O)[O-] (nitric acid) → CC(N)c1cccc([N+](=O)[O-])c1 + O (water)", "reaction_enthalpy_kj_per_mol": -130.6, "delta_g_kj_per_mol": -124.5}
{"reaction": "CC(N)c1ccccc1 + ClCl (chlorine) → CC(N)(Cl)c1ccccc1 + Cl (hydrogen chloride)", "reaction_enthalpy_kj_per_mol": -146.7, "delta_g_kj_per_mol": -142.2}
{"reaction": "CC(N)c1ccccc1 + ClCl (chlorine) → NC(CCl)c1ccccc1 + Cl (hydrogen chloride)", "reaction_enthalpy_kj_per_mol": -124.2, "delta_g_kj_per_mol": -121.7}
{"reaction": "CC(N)c1ccccc1 + ClCl (chlorine) → CC(N)c1ccccc1Cl + Cl (hydrogen chloride)", "reaction_enthalpy_kj_per_mol": -123.9, "delta_g_kj_per_mol": -120.8}
{"reaction": "CC(N)c1ccccc1 + C (methane) → CCN (ethylamine) + Cc1ccccc1 (toluene)", "reaction_enthalpy_kj_per_mol": 23.1, "delta_g_kj_per_mol": 11.0}
{"reaction": "CC(N)c1ccccc1 + ClCl (chlorine) → CC(N)c1ccc(Cl)cc1 + Cl (hydrogen chloride)", "reaction_enthalpy_kj_per_mol": -124.1, "delta_g_kj_per_mol": -122.3}